Tautomeric equilibria (calculated, gas phase, 298.15 K, ±2 kJ/mol)

tautomer A: tautomer B; ΔH (A to B) (kJ/mol); ΔG (A to B) (kJ/mol)
C=CN1CC(Br)CC1=O: C=CN1CC(Br)C=C1O; 95.3; 93.6
C=CCC=CC(=O)CC#N: C=CC=CC=C(O)CC#N; 11.9; 11.4
C=CCC=CC(=O)CC#N: C=CCC=CC(O)=CC#N; 7.4; 7.1
C=CCC=CC(=O)CC#N: C=CC=CCC(=O)CC#N; -11.9; -13.0
C=CCC=CC(=O)CC#N: CC=CC=CC(=O)CC#N; -30.5; -33.3
COc1ccc2nc(N(C)C)[nH]c2c1: COc1ccc2[nH]c(N(C)C)nc2c1; -2.3; -2.6
COc1nc(NC(C)=O)co1: COc1nc(N=C(C)O)co1; 29.0; 32.7
COc1nc(NC(C)=O)co1: C=C(O)Nc1coc(OC)n1; 106.3; 107.4
CC(=O)C1CCN(C(C)(C)C)C(=O)C1: CC(=O)C1C=C(O)N(C(C)(C)C)CC1; 94.4; 91.8
CC(=O)C1CCN(C(C)(C)C)C(=O)C1: C=C(O)C1C=C(O)N(C(C)(C)C)CC1; 142.9; 143.6
CC(=O)C1CCN(C(C)(C)C)C(=O)C1: C=C(O)C1CCN(C(C)(C)C)C(=O)C1; 42.6; 44.8
CC(=O)C1CCN(C(C)(C)C)C(=O)C1: CC(O)=C1CCN(C(C)(C)C)C(=O)C1; 41.6; 39.9
O=[N+]([O-])CCCF: [O-][N+](O)=CCCF; 57.3; 57.0